## Isomers of C8H18N3OP, calculated (isolated molecules, 298.15 K, ±0.2 kcal/mol)

| isomer | enthalpy above the lowest of these (kcal/mol) |
| --- | --- |
| C[P@](CO)[C@@]12NCC[C@@H]1CNCN2 | 0.0 |
| C[P@](CO)[C@]12NCC[C@H]1CNCN2 | 0.3 |
| C[P@](CO)[C@@]12NCC[C@H]1CNCN2 | 8.4 |
| C[P@](CO)[C@]12NCC[C@@H]1CNCN2 | 9.0 |